**Computed conformers (isolated molecules, atoms numbered as in the SMILES, hydrogens last, from a machine-learned potential, ±0.1 kcal/mol)**

**O=C(O)CCOCCc1ccccc1**

conformer,shape,energy above the lowest (kcal/mol)
1,O1-C2-O3-H15 0°; O1-C2-C4-C5 -36°; C2-C4-C5-O6 -71°; C4-C5-O6-C7 176°; C5-O6-C7-C8 -85°,0.00
2,O1-C2-O3-H15 0°; O1-C2-C4-C5 23°; C2-C4-C5-O6 68°; C4-C5-O6-C7 -179°; C5-O6-C7-C8 170°,0.17
3,O1-C2-O3-H15 178°; O1-C2-C4-C5 -140°; C2-C4-C5-O6 -65°; C4-C5-O6-C7 176°; C5-O6-C7-C8 -179°; hydrogen bond O3-H···O6 1.80 Å,0.31
4,O1-C2-O3-H15 0°; O1-C2-C4-C5 -33°; C2-C4-C5-O6 -69°; C4-C5-O6-C7 164°; C5-O6-C7-C8 71°,0.58
5,O1-C2-O3-H15 0°; O1-C2-C4-C5 1°; C2-C4-C5-O6 180°; C4-C5-O6-C7 179°; C5-O6-C7-C8 -79°,0.80

**O=C(O)CCOCCl**

conformer,shape,energy above the lowest (kcal/mol)
1,O1-C2-O3-H9 0°; O1-C2-C4-C5 -24°; C2-C4-C5-O6 -69°; C4-C5-O6-C7 166°; C5-O6-C7-Cl8 72°,0.00
2,O1-C2-O3-H9 0°; O1-C2-C4-C5 6°; C2-C4-C5-O6 -178°; C4-C5-O6-C7 179°; C5-O6-C7-Cl8 72°,0.65
3,O1-C2-O3-H9 0°; O1-C2-C4-C5 138°; C2-C4-C5-O6 -60°; C4-C5-O6-C7 170°; C5-O6-C7-Cl8 70°,0.97
4,O1-C2-O3-H9 0°; O1-C2-C4-C5 -33°; C2-C4-C5-O6 -70°; C4-C5-O6-C7 -178°; C5-O6-C7-Cl8 -70°,1.17
5,O1-C2-O3-H9 -1°; O1-C2-C4-C5 17°; C2-C4-C5-O6 87°; C4-C5-O6-C7 -72°; C5-O6-C7-Cl8 90°,1.43

**O=C(O)CCOCO**

conformer,shape,energy above the lowest (kcal/mol)
1,O1-C2-O3-H9 0°; O1-C2-C4-C5 9°; C2-C4-C5-O6 86°; C4-C5-O6-C7 -69°; C5-O6-C7-O8 -58°; hydrogen bond O8-H···O1 2.00 Å,0.00
2,O1-C2-O3-H9 -1°; O1-C2-C4-C5 18°; C2-C4-C5-O6 74°; C4-C5-O6-C7 -123°; C5-O6-C7-O8 90°; hydrogen bond O8-H···O1 1.97 Å,0.16
3,O1-C2-O3-H9 0°; O1-C2-C4-C5 -3°; C2-C4-C5-O6 178°; C4-C5-O6-C7 178°; C5-O6-C7-O8 -69°,0.52
4,O1-C2-O3-H9 2°; O1-C2-C4-C5 -26°; C2-C4-C5-O6 -83°; C4-C5-O6-C7 71°; C5-O6-C7-O8 -80°,0.63
5,O1-C2-O3-H9 -4°; O1-C2-C4-C5 98°; C2-C4-C5-O6 -71°; C4-C5-O6-C7 115°; C5-O6-C7-O8 -64°,0.68

**O=C(O)CCOCOC(F)(F)F**

conformer,shape,energy above the lowest (kcal/mol)
1,O1-C2-O3-H13 1°; O1-C2-C4-C5 18°; C2-C4-C5-O6 70°; C4-C5-O6-C7 -150°; C5-O6-C7-O8 -65°,0.00
2,O1-C2-O3-H13 0°; O1-C2-C4-C5 -2°; C2-C4-C5-O6 178°; C4-C5-O6-C7 -178°; C5-O6-C7-O8 -67°,0.75
3,O1-C2-O3-H13 0°; O1-C2-C4-C5 15°; C2-C4-C5-O6 70°; C4-C5-O6-C7 -146°; C5-O6-C7-O8 -71°,1.05
4,O1-C2-O3-H13 0°; O1-C2-C4-C5 -32°; C2-C4-C5-O6 -71°; C4-C5-O6-C7 170°; C5-O6-C7-O8 -69°,1.20
5,O1-C2-O3-H13 3°; O1-C2-C4-C5 -130°; C2-C4-C5-O6 60°; C4-C5-O6-C7 -179°; C5-O6-C7-O8 67°,1.43

**O=C(O)COCBr**

conformer,shape,energy above the lowest (kcal/mol)
1,O1-C2-O3-H8 1°; O1-C2-C4-O5 8°; C2-C4-O5-C6 -73°; C4-O5-C6-Br7 -71°,0.00
2,O1-C2-O3-H8 -1°; O1-C2-C4-O5 171°; C2-C4-O5-C6 80°; C4-O5-C6-Br7 72°,1.54
3,O1-C2-O3-H8 0°; O1-C2-C4-O5 0°; C2-C4-O5-C6 173°; C4-O5-C6-Br7 70°,2.02
4,O1-C2-O3-H8 179°; O1-C2-C4-O5 -171°; C2-C4-O5-C6 -173°; C4-O5-C6-Br7 73°; hydrogen bond O3-H···O5 1.97 Å,2.07
5,O1-C2-O3-H8 1°; O1-C2-C4-O5 -171°; C2-C4-O5-C6 -169°; C4-O5-C6-Br7 -69°,2.53

**O=C(O)COCC(F)(F)F**

conformer,shape,energy above the lowest (kcal/mol)
1,O1-C2-O3-H11 0°; O1-C2-C4-O5 -8°; C2-C4-O5-C6 73°; C4-O5-C6-C7 93°; O5-C6-C7-F8 -62°,0.00
2,O1-C2-O3-H11 0°; O1-C2-C4-O5 8°; C2-C4-O5-C6 -73°; C4-O5-C6-C7 -170°; O5-C6-C7-F8 179°,0.59
3,O1-C2-O3-H11 1°; O1-C2-C4-O5 -171°; C2-C4-O5-C6 -80°; C4-O5-C6-C7 -95°; O5-C6-C7-F8 61°,1.43
4,O1-C2-O3-H11 180°; O1-C2-C4-O5 180°; C2-C4-O5-C6 180°; C4-O5-C6-C7 180°; O5-C6-C7-F8 180°; hydrogen bond O3-H···O5 1.95 Å,1.87
5,O1-C2-O3-H11 180°; O1-C2-C4-O5 -178°; C2-C4-O5-C6 -158°; C4-O5-C6-C7 -81°; O5-C6-C7-F8 -57°; hydrogen bond O3-H···O5 1.93 Å,1.88